Conformers (calculated, isolated molecules, atoms numbered as in the SMILES, hydrogens last, ±0.1 kcal/mol)

CN(C)CC(O)(O)c1ccc(F)cc1:

conformer: shape | relative energy (kcal/mol)
1: C1-N2-C4-C5 89°; N2-C4-C5-O6 43°; C4-C5-O6-H23 -34°; C4-C5-O7-H24 173°; C4-C5-C8-C9 81°; hydrogen bond O6-H···N2 2.04 Å | 0.00
2: C1-N2-C4-C5 -83°; N2-C4-C5-O6 -153°; C4-C5-O6-H23 -175°; C4-C5-O7-H24 14°; C4-C5-C8-C9 63°; hydrogen bond O7-H···N2 1.98 Å | 2.75

CS(=O)(=O)/C=C/[C@@H](N)C=O:

1: C1-S2-C5-C6 -115°; C5-C6-C7-N8 3°; C6-C7-N8-H17 81°; C6-C7-C9-O10 -125° | 0.00
2: C1-S2-C5-C6 116°; C5-C6-C7-N8 7°; C6-C7-N8-H17 -161°; C6-C7-C9-O10 -123° | 0.06
3: C1-S2-C5-C6 113°; C5-C6-C7-N8 -15°; C6-C7-N8-H17 -57°; C6-C7-C9-O10 99° | 1.12
4: C1-S2-C5-C6 113°; C5-C6-C7-N8 138°; C6-C7-N8-H17 176°; C6-C7-C9-O10 -122° | 1.62

19
CS(=O)(=O)/C=C/[C@@H](N)C=O conformer 1, 0.00 kcal/mol
C -1.8022 0.6501 2.5976
S -0.6483 1.4689 1.5415
O -1.2646 2.6738 1.0712
O 0.6145 1.5167 2.2196
C -0.5067 0.3770 0.1763
C 0.6558 -0.2175 -0.0718
C 0.8999 -1.0995 -1.2645
N -0.2395 -1.1699 -2.1483
C 2.1903 -0.6308 -1.9344
O 2.2501 -0.3218 -3.0958
H -1.9474 1.3121 3.4484
H -1.3819 -0.2987 2.9171
H -2.7381 0.5134 2.0630
H -1.3816 0.2613 -0.4477
H 1.4843 -0.0403 0.6058
H 1.1163 -2.1031 -0.8778
H -0.2444 -0.3506 -2.7459
H -0.1364 -1.9583 -2.7726
H 3.0798 -0.5826 -1.2817

19
CS(=O)(=O)/C=C/[C@@H](N)C=O conformer 2, 0.06 kcal/mol
C 1.2695 -1.8018 -2.1293
S 0.7194 -2.1316 -0.4845
O 1.7675 -2.8340 0.1942
O -0.5978 -2.6936 -0.5626
C 0.6013 -0.5323 0.2268
C -0.5855 -0.0711 0.6078
C -0.7833 1.2600 1.2810
N 0.4235 2.0516 1.3188
C -1.9652 1.9448 0.6006
O -1.8879 3.0279 0.0812
H 0.5134 -1.2204 -2.6484
H 1.3986 -2.7736 -2.6009
H 2.2193 -1.2760 -2.0865
H 1.5279 -0.0014 0.3943
H -1.4620 -0.6861 0.4327
H -1.1098 1.0483 2.3062
H 0.3438 2.7647 2.0303
H 0.5179 2.5509 0.4415
H -2.9105 1.3737 0.5968

19
CS(=O)(=O)/C=C/[C@@H](N)C=O conformer 3, 1.12 kcal/mol
C -1.4378 -2.6491 -0.1940
S -1.6315 -1.1219 -1.0578
O -0.9902 -1.2497 -2.3328
O -3.0102 -0.7416 -0.9710
C -0.7154 0.0169 -0.0846
C 0.3924 0.5672 -0.5771
C 1.2108 1.5928 0.1513
N 0.4785 2.1533 1.2735
C 2.4237 0.8474 0.7003
O 3.5068 0.8491 0.1780
H -0.3907 -2.9363 -0.2075
H -1.8091 -2.5341 0.8207
H -2.0427 -3.3733 -0.7356
H -1.1416 0.2702 0.8763
H 0.7476 0.2527 -1.5513
H 1.5830 2.3210 -0.5748
H -0.3946 2.5538 0.9554
H 1.0085 2.8987 1.7047
H 2.2124 0.2830 1.6262

19
CS(=O)(=O)/C=C/[C@@H](N)C=O conformer 4, 1.62 kcal/mol
C -0.3747 3.0560 1.0324
S -0.8616 2.0601 -0.3411
O -0.5948 2.8003 -1.5384
O -2.1733 1.5488 -0.0755
C 0.2743 0.7201 -0.2934
C -0.1521 -0.5073 -0.0102
C 0.7084 -1.7339 -0.0670
N 0.4397 -2.5903 1.0685
C 0.4910 -2.3975 -1.4302
O 0.1000 -3.5288 -1.5530
H -0.5296 2.4961 1.9497
H -1.0154 3.9348 1.0035
H 0.6653 3.3462 0.9106
H 1.2962 0.9660 -0.5518
H -1.2017 -0.6500 0.2274
H 1.7585 -1.4259 -0.0470
H 0.9787 -3.4431 0.9803
H -0.5298 -2.8850 1.0419
H 0.7208 -1.7665 -2.3067

CS(=O)(=O)/C=C\[C@@H](N)C=O:

1: C1-S2-C5-C6 -103°; C5-C6-C7-N8 -76°; C6-C7-N8-H17 -63°; C6-C7-C9-O10 32°; hydrogen bond N8-H···O4 2.17 Å | 0.00
2: C1-S2-C5-C6 -116°; C5-C6-C7-N8 158°; C6-C7-N8-H17 -111°; C6-C7-C9-O10 -127°; hydrogen bond N8-H···O10 2.15 Å | 0.28
3: C1-S2-C5-C6 105°; C5-C6-C7-N8 81°; C6-C7-N8-H17 -72°; C6-C7-C9-O10 8°; hydrogen bond N8-H···O4 2.30 Å | 0.79
4: C1-S2-C5-C6 105°; C5-C6-C7-N8 -178°; C6-C7-N8-H17 74°; C6-C7-C9-O10 -27° | 1.04
5: C1-S2-C5-C6 -128°; C5-C6-C7-N8 77°; C6-C7-N8-H17 45°; C6-C7-C9-O10 6°; hydrogen bond N8-H···O3 2.24 Å | 1.81

19
CS(=O)(=O)/C=C\[C@@H](N)C=O conformer 1, 0.00 kcal/mol
C -1.8767 0.4779 1.6587
S -0.8415 -0.8395 1.1186
O -0.8925 -1.8871 2.0939
O -1.1699 -1.1300 -0.2534
C 0.7794 -0.1661 1.1828
C 1.4981 0.2484 0.1368
C 1.1133 0.2861 -1.3273
N 1.1136 -0.9889 -2.0256
C -0.2055 0.9993 -1.5850
O -0.6118 1.9179 -0.9173
H -1.7792 1.3078 0.9642
H -1.5845 0.7574 2.6672
H -2.8881 0.0765 1.6559
H 1.1927 -0.1739 2.1824
H 2.5063 0.5771 0.3633
H 1.8500 0.9199 -1.8311
H 2.0395 -1.3911 -2.0475
H 0.4914 -1.6337 -1.5553
H -0.7347 0.6419 -2.4814

19
CS(=O)(=O)/C=C\[C@@H](N)C=O conformer 2, 0.28 kcal/mol
C -0.1484 2.6440 -1.4110
S 0.4894 1.7762 -0.0125
O -0.6077 1.5010 0.8732
O 1.6311 2.4945 0.4676
C 1.0666 0.2752 -0.7083
C 0.5992 -0.9481 -0.4407
C -0.5072 -1.3768 0.4888
N -1.0117 -2.6798 0.1020
C 0.0551 -1.4162 1.9074
O -0.0394 -2.3878 2.6125
H -0.9772 2.0830 -1.8325
H -0.4874 3.6062 -1.0333
H 0.6487 2.7844 -2.1358
H 1.9061 0.4169 -1.3765
H 1.0882 -1.7857 -0.9255
H -1.2743 -0.6008 0.5202
H -1.9505 -2.6148 -0.2588
H -1.0307 -3.2780 0.9205
H 0.5501 -0.4935 2.2426

19
CS(=O)(=O)/C=C\[C@@H](N)C=O conformer 3, 0.79 kcal/mol
C -0.6513 2.2028 -1.6872
S 0.6179 0.9977 -1.4617
O 1.8206 1.5063 -2.0494
O 0.0926 -0.2711 -1.8863
C 0.8656 0.9791 0.2763
C 0.4483 0.0260 1.1129
C -0.3295 -1.2217 0.7865
N 0.4608 -2.3320 0.2678
C -1.0761 -1.7223 2.0077
O -1.1593 -1.1209 3.0501
H -0.3205 3.1488 -1.2679
H -1.5624 1.8538 -1.2099
H -0.7887 2.2939 -2.7627
H 1.4606 1.8154 0.6185
H 0.7130 0.1412 2.1586
H -1.0917 -1.0101 0.0343
H 0.7498 -2.1117 -0.6765
H 1.2958 -2.4664 0.8236
H -1.5456 -2.7087 1.8652

19
CS(=O)(=O)/C=C\[C@@H](N)C=O conformer 4, 1.04 kcal/mol
C 2.5908 -0.1329 0.4872
S 1.3274 1.0364 0.8612
O 1.9485 2.2839 1.1912
O 0.4161 0.4232 1.7908
C 0.5018 1.2537 -0.6726
C -0.6959 0.7476 -0.9674
C -1.5701 -0.1228 -0.1081
N -2.7836 -0.4724 -0.8524
C -0.8888 -1.4079 0.3397
O -0.0078 -1.9586 -0.2754
H 3.2475 0.2912 -0.2674
H 2.1239 -1.0529 0.1451
H 3.1345 -0.2899 1.4167
H 1.0369 1.8887 -1.3650
H -1.1169 0.9948 -1.9349
H -1.8706 0.4260 0.7827
H -2.5759 -1.1612 -1.5655
H -3.4806 -0.8720 -0.2385
H -1.3373 -1.8751 1.2326

CC[C@@H](O)C(=O)OC:

1: C1-C2-C3-O4 -65°; C2-C3-O4-H15 124°; C2-C3-C5-O6 -122°; C3-C5-O7-C8 -180°; hydrogen bond O4-H···O6 2.05 Å | 0.00
2: C1-C2-C3-O4 59°; C2-C3-O4-H15 118°; C2-C3-C5-O6 -116°; C3-C5-O7-C8 -179°; hydrogen bond O4-H···O6 2.04 Å | 0.21
3: C1-C2-C3-O4 168°; C2-C3-O4-H15 102°; C2-C3-C5-O6 -100°; C3-C5-O7-C8 -178°; hydrogen bond O4-H···O6 2.09 Å | 1.42
4: C1-C2-C3-O4 -63°; C2-C3-O4-H15 154°; C2-C3-C5-O6 43°; C3-C5-O7-C8 -178° | 2.47
5: C1-C2-C3-O4 60°; C2-C3-O4-H15 86°; C2-C3-C5-O6 78°; C3-C5-O7-C8 177° | 2.60

18
CC[C@@H](O)C(=O)OC conformer 1, 0.00 kcal/mol
C -1.4964 0.1907 -1.4113
C -0.2543 1.0543 -1.2565
C 0.1403 1.2674 0.2019
O -0.8471 2.0018 0.8817
C 0.3577 -0.0494 0.9179
O -0.2587 -0.3767 1.9031
O 1.2982 -0.7948 0.3392
C 1.5397 -2.0549 0.9809
H -1.3265 -0.8197 -1.0357
H -1.7812 0.1093 -2.4584
H -2.3328 0.6194 -0.8630
H 0.5913 0.6131 -1.7840
H -0.4284 2.0425 -1.6824
H 1.0906 1.8092 0.2380
H -1.1088 1.4715 1.6439
H 1.9176 -1.8955 1.9870
H 0.6207 -2.6319 1.0307
H 2.2782 -2.5563 0.3672

18
CC[C@@H](O)C(=O)OC conformer 2, 0.21 kcal/mol
C -0.9196 2.3565 1.0446
C -0.0120 1.2652 0.4996
C -0.8210 0.1541 -0.1630
O -1.5975 0.6590 -1.2216
C 0.0861 -0.9348 -0.6933
O 0.1816 -1.1996 -1.8679
O 0.7640 -1.5527 0.2725
C 1.6549 -2.5799 -0.1853
H -0.3355 3.1645 1.4814
H -1.5400 2.7681 0.2520
H -1.5770 1.9597 1.8187
H 0.6721 1.6781 -0.2448
H 0.5889 0.8305 1.2987
H -1.4808 -0.2995 0.5836
H -1.2826 0.2189 -2.0205
H 2.1391 -2.9607 0.7057
H 2.3842 -2.1627 -0.8738
H 1.0953 -3.3647 -0.6863

18
CC[C@@H](O)C(=O)OC conformer 3, 1.42 kcal/mol
C 1.9214 0.3151 0.8236
C 0.8484 -0.6507 1.3047
C -0.0196 -1.2501 0.1951
O -0.7833 -2.3224 0.6942
C -0.9640 -0.2150 -0.3790
O -2.1255 -0.1421 -0.0555
O -0.3779 0.6070 -1.2487
C -1.2379 1.6287 -1.7748
H 2.5657 -0.1600 0.0835
H 1.4936 1.2043 0.3663
H 2.5468 0.6309 1.6567
H 1.3081 -1.5023 1.8057
H 0.1908 -0.1746 2.0351
H 0.6208 -1.6218 -0.6069
H -1.6764 -1.9822 0.8239
H -1.6162 2.2523 -0.9695
H -2.0740 1.1773 -2.3014
H -0.6208 2.2055 -2.4529

18
CC[C@@H](O)C(=O)OC conformer 4, 2.47 kcal/mol
C 0.2680 2.0436 0.8630
C 0.9295 1.5920 -0.4300
C 1.0220 0.0800 -0.5543
O 1.8388 -0.4179 0.4828
C -0.3621 -0.5473 -0.5818
O -1.2928 -0.1099 -1.2051
O -0.4146 -1.6851 0.1315
C -1.6846 -2.3495 0.0961
H 0.2614 3.1299 0.9291
H -0.7668 1.7042 0.9109
H 0.8008 1.6515 1.7265
H 0.3802 1.9663 -1.2928
H 1.9465 1.9793 -0.4907
H 1.4607 -0.1648 -1.5299
H 1.5757 -1.3232 0.6633
H -2.4479 -1.7149 0.5373
H -1.9584 -2.5774 -0.9300
H -1.5565 -3.2568 0.6741

CP(C)[C@@H]1C[C@@H](C(F)F)[C@@H](C(=O)O)C[C@@]1(C=O)NN:

1: C1-P2-C4-C5 -133°; C5-C6-C7-F8 176°; C6-C10-C11-O12 -11°; C10-C11-O13-H32 176°; C14-C15-C16-O17 -163°; P2 on C4 axial; C7 on C6 equatorial; C11 on C10 axial; C16 on C15 equatorial; N18 on C15 axial; hydrogen bond N19-H···O17 2.22 Å | 0.00
2: C1-P2-C4-C5 31°; C5-C6-C7-F8 67°; C6-C10-C11-O12 120°; C10-C11-O13-H32 179°; C14-C15-C16-O17 -25°; P2 on C4 equatorial; C7 on C6 axial; C11 on C10 equatorial; C16 on C15 axial; N18 on C15 equatorial | 0.13
3: C1-P2-C4-C5 -52°; C5-C6-C7-F8 -58°; C6-C10-C11-O12 117°; C10-C11-O13-H32 -180°; C14-C15-C16-O17 56°; P2 on C4 equatorial; C7 on C6 axial; C11 on C10 equatorial; C16 on C15 axial; N18 on C15 equatorial | 0.98
4: C1-P2-C4-C5 -57°; C5-C6-C7-F8 63°; C6-C10-C11-O12 125°; C10-C11-O13-H32 -178°; C14-C15-C16-O17 106° | 1.01
5: C1-P2-C4-C5 -54°; C5-C6-C7-F8 41°; C6-C10-C11-O12 133°; C10-C11-O13-H32 -177°; C14-C15-C16-O17 -2°; P2 on C4 axial; C7 on C6 equatorial; C11 on C10 axial; C16 on C15 equatorial; N18 on C15 axial | 2.90

CP(C)[C@@H]1C[C@@H](C(F)F)[C@@H](C(=O)O)C[C@]1(C=O)NN:

1: C1-P2-C4-C5 36°; C5-C6-C7-F8 -69°; C6-C10-C11-O12 37°; C10-C11-O13-H32 -177°; C14-C15-C16-O17 -125° | 0.00
2: C1-P2-C4-C5 -63°; C5-C6-C7-F8 -68°; C6-C10-C11-O12 -11°; C10-C11-O13-H32 178°; C14-C15-C16-O17 130°; P2 on C4 axial; C7 on C6 equatorial; C11 on C10 axial; C16 on C15 axial; N18 on C15 equatorial | 1.49
3: C1-P2-C4-C5 -66°; C5-C6-C7-F8 -70°; C6-C10-C11-O12 35°; C10-C11-O13-H32 -177°; C14-C15-C16-O17 -123° | 2.55
4: C1-P2-C4-C5 -140°; C5-C6-C7-F8 49°; C6-C10-C11-O12 -98°; C10-C11-O13-H32 -178°; C14-C15-C16-O17 140°; P2 on C4 axial; C7 on C6 equatorial; C11 on C10 axial; C16 on C15 axial; N18 on C15 equatorial | 5.35
5: C1-P2-C4-C5 -168°; C5-C6-C7-F8 -70°; C6-C10-C11-O12 34°; C10-C11-O13-H32 -177°; C14-C15-C16-O17 54° | 5.39